## Calculated geometry and vibrations (isolated molecules, Å, at the energy minimum)

### COC(=O)CC(=O)/C=C(/O)C=O, C7H8O5

20
C7H8O5
C 0.123 -3.395 1.236
O 0.887 -2.182 1.185
C 0.196 -1.079 1.495
O -0.971 -1.078 1.796
C 1.056 0.155 1.383
C 0.869 0.845 0.035
O 1.830 1.030 -0.686
C -0.510 1.259 -0.269
C -0.906 1.873 -1.404
O -2.185 2.216 -1.581
C -0.040 2.234 -2.566
O -0.564 2.777 -3.518
H -0.289 -3.535 2.231
H 0.821 -4.186 0.991
H -0.688 -3.357 0.514
H 2.107 -0.089 1.489
H 0.737 0.842 2.167
H -1.265 1.042 0.475
H -2.228 2.630 -2.459
H 1.022 1.997 -2.516

Vibrational wavenumbers, cm⁻¹: 11, 27, 44, 96, 148, 158, 176, 183, 212, 280, 310, 356, 383, 430, 527, 542, 617, 671, 679, 717, 815, 867, 880, 913, 964, 970, 1029, 1045, 1122, 1185, 1188, 1220, 1270, 1279, 1335, 1350, 1365, 1455, 1467, 1481, 1497, 1507, 1684, 1721, 1739, 1789, 3069, 3079, 3122, 3153, 3169, 3187, 3193, 3638
Zero-point energy: 4.049 eV
Entropy at 298.15 K (vibrations below 60 cm^-1 counted as 60): 465.9 J/(mol K)
Rotational constants (GHz): 1.850, 0.435, 0.402

### COC(=O)CC(=O)/C=C(/O)CC(C)=O, C9H12O5

26
C9H12O5
C 2.639 3.960 0.247
O 2.051 2.898 1.005
C 0.718 2.976 1.118
O 0.059 3.887 0.692
C 0.166 1.774 1.831
C -0.010 0.609 0.862
O 0.261 0.745 -0.322
C -0.513 -0.612 1.470
C -0.803 -1.743 0.788
O -1.235 -2.806 1.470
C -0.646 -1.868 -0.706
C -1.269 -3.064 -1.382
C -1.336 -2.997 -2.879
O -1.689 -4.035 -0.774
H 3.702 3.751 0.227
H 2.228 3.971 -0.758
H 2.444 4.917 0.724
H 0.831 1.465 2.637
H -0.803 2.030 2.256
H -0.671 -0.626 2.540
H -1.470 -3.507 0.829
H -0.996 -0.955 -1.187
H 0.421 -1.884 -0.951
H -1.606 -3.966 -3.283
H -2.087 -2.259 -3.164
H -0.384 -2.660 -3.289

Vibrational wavenumbers, cm⁻¹: 15, 26, 50, 58, 71, 94, 115, 130, 160, 167, 217, 234, 280, 293, 368, 395, 413, 427, 497, 541, 583, 608, 646, 694, 793, 817, 844, 854, 860, 881, 917, 958, 971, 992, 1054, 1066, 1113, 1177, 1186, 1196, 1221, 1231, 1284, 1308, 1337, 1369, 1380, 1406, 1425, 1455, 1471, 1481, 1485, 1497, 1502, 1508, 1661, 1727, 1761, 1807, 3039, 3049, 3066, 3071, 3100, 3122, 3129, 3149, 3171, 3180, 3193, 3460
Zero-point energy: 5.567 eV
Entropy at 298.15 K (vibrations below 60 cm^-1 counted as 60): 529.9 J/(mol K)
Rotational constants (GHz): 1.573, 0.263, 0.239